Calculated bonds broken and formed (gas phase, 298.15 K, bond dissociation enthalpies in kcal/mol, ±0.5 kcal/mol)

C#CCC=NCC(N)=O + N -> NCC=NCC(N)=O + C#C
Broken: C-C in C#CCC=NCC(N)=O 112.5, N-H in N 107.2
Formed: C-N in NCC=NCC(N)=O 74.5, C-H in C#C 133.2
ΔH = 219.7 - 207.7 = 12.0 kcal/mol